**Electron affinities of radicals, computed (isolated molecules, 298.15 K, from a machine-learned potential, ±0.5 kcal/mol)**

radical,anion,electron affinity (kcal/mol)
NC(=O)[CH]OC(=O)C(N)C=O,NC(=O)[CH-]OC(=O)C(N)C=O,47.5
C#CCCOC(=O)C=CC[O],C#CCCOC(=O)C=CC[O-],56.4
N[C](C=O)C(=O)OCC(N)=O,NC(=O)COC(=O)[C-](N)C=O,57.4
C#Cc1ccc(S([CH2])(=O)=O)[nH]1,C#Cc1ccc(S([CH2-])(=O)=O)[nH]1,58.3
[C]#CCCOC(=O)C=CCO,[C-]#CCCOC(=O)C=CCO,73.5
C#CC1=CC=C(S(C)(=O)=O)[N]1,C#Cc1ccc(S(C)(=O)=O)[n-]1,77.0
[C]#Cc1ccc(S(C)(=O)=O)[nH]1,[C-]#Cc1ccc(S(C)(=O)=O)[nH]1,80.4
[NH]C(=O)COC(=O)C(N)C=O,[NH-]C(=O)COC(=O)C(N)C=O,84.2